# Isomers, computed (gas phase, 298.15 K)

## C13H19ClN4O4 (±1.3 kJ/mol)

isomer: enthalpy above the lowest of these (kJ/mol)
NC[C@@]1(Cl)N[C@@H]([N+](=O)[O-])[C@H]1C#C[C@@H]1C[C@H]2NCC[C@H]2OCO1: 0
NC[C@@]1(Cl)N[C@@H]([N+](=O)[O-])[C@H]1C#C[C@H]1C[C@@H]2NCC[C@@H]2OCO1: 5
NC[C@@]1(Cl)N[C@@H]([N+](=O)[O-])[C@H]1C#C[C@@H]1C[C@@H]2NCC[C@H]2OCO1: 14
NC[C@@]1(Cl)N[C@@H]([N+](=O)[O-])[C@H]1C#C[C@@H]1C[C@H]2NCC[C@@H]2OCO1: 16

## C5H8FNO (±0.8 kJ/mol)

CC(=O)C/N=C/CF: 0
CC(=O)C/N=C\CF: 14

## C7H6N2O (±1.9 kJ/mol)

Oc1cccc2nc[nH]c12: 0
C#Cc1ccc(NO)cn1: 367

## C17H19N (±3 kJ/mol)

NCc1cccc(/C=C\CCc2ccccc2)c1: 0
CN(C)/C=C/c1cccc(Cc2ccccc2)c1: 24
CN(C)C/C=C/c1cccc(-c2ccccc2)c1: 36

## C18H28F2N4 (±1.4 kJ/mol)

CC[C@@H]1[C@@H](C[C@@H]2NC[C@H](C[C@@H](F)c3cnccn3)N2)CCC[C@H]1F: 0
CC[C@@H]1[C@@H](C[C@H]2NC[C@H](C[C@H](F)c3cnccn3)N2)CCC[C@@H]1F: 0
CC[C@@H]1[C@H](C[C@@H]2NC[C@@H](C[C@@H](F)c3cnccn3)N2)CCC[C@@H]1F: 1
CC[C@@H]1[C@@H](C[C@H]2NC[C@H](C[C@@H](F)c3cnccn3)N2)CCC[C@H]1F: 6

## C9H18O2S3 (±1 kJ/mol)

CSC1(SC)C[C@@H](C)[C@H](S(C)(=O)=O)C1: 0
CSC1(SC)C[C@@H](C)[C@@H](S(C)(=O)=O)C1: 10